**Computed geometry (isolated molecules, Å, at the energy minimum)**

C=C/C=C/C=C\C=C/C(=C)C, C11H14

25
C=C/C=C/C=C\C=C/C(=C)C
C -4.6649 2.7561 -1.8354
C -3.8089 2.0865 -1.0508
C -2.4926 1.6661 -1.4786
C -1.6279 0.9922 -0.6913
C -0.3201 0.5835 -1.1433
C 0.6137 -0.0976 -0.4345
C 0.4503 -0.5384 0.9328
C 1.3054 -1.2242 1.7281
C 2.6498 -1.7424 1.4893
C 3.2608 -2.3913 2.4962
C 3.3532 -1.5722 0.1736
H -4.3992 3.0180 -2.8510
H -5.6401 3.0542 -1.4816
H -4.0968 1.8356 -0.0359
H -2.1998 1.9143 -2.4942
H -1.9360 0.7506 0.3190
H -0.0729 0.8571 -2.1629
H 1.5391 -0.3193 -0.9407
H -0.4951 -0.2847 1.3955
H 0.9407 -1.4346 2.7274
H 4.2565 -2.7956 2.3803
H 2.7743 -2.5255 3.4524
H 3.4835 -0.5181 -0.0710
H 2.7909 -2.0346 -0.6375
H 4.3363 -2.0359 0.2143

Rotational constants (GHz): 4.863, 0.304, 0.287

C=C/C=C/C=C/C=C/C1CC1, C11H14

25
C=C/C=C/C=C/C=C/C1CC1
C -2.1758 4.1068 3.8280
C -1.1531 3.4461 3.2672
C -1.3054 2.4723 2.2080
C -0.2692 1.8200 1.6418
C -0.4072 0.8559 0.5793
C 0.6328 0.2024 0.0207
C 0.4971 -0.7521 -1.0567
C 1.5364 -1.3929 -1.6146
C 1.4507 -2.3876 -2.7043
C 1.2990 -3.8537 -2.3678
C 0.1717 -3.1029 -3.0197
H -3.1941 3.9351 3.5054
H -2.0158 4.8295 4.6136
H -0.1419 3.6390 3.6084
H -2.3134 2.2696 1.8599
H 0.7365 2.0266 1.9951
H -1.4106 0.6579 0.2149
H 1.6359 0.3990 0.3868
H -0.5062 -0.9355 -1.4259
H 2.5341 -1.1793 -1.2414
H 2.0989 -2.1871 -3.5479
H 1.8494 -4.5688 -2.9596
H 1.1874 -4.1033 -1.3235
H -0.0443 -3.3112 -4.0560
H -0.6930 -2.8859 -2.4120

Rotational constants (GHz): 6.377, 0.258, 0.253

C=C/C=C/C=C\C=C/C1CC1, C11H14

25
C=C/C=C/C=C\C=C/C1CC1
C -3.5329 0.2685 2.3921
C -2.3547 0.5139 1.8023
C -1.1768 -0.3086 1.9810
C -0.0019 -0.0630 1.3677
C 1.1750 -0.8832 1.5491
C 2.3457 -0.7302 0.8967
C 2.6434 0.2501 -0.1516
C 1.9250 0.4892 -1.2604
C 0.7023 -0.2077 -1.6848
C 0.3778 -0.2574 -3.1568
C -0.4382 0.6101 -2.2498
H -4.3877 0.9075 2.2297
H -3.6600 -0.5800 3.0512
H -2.2533 1.3712 1.1456
H -1.2661 -1.1674 2.6393
H 0.0770 0.7909 0.7054
H 1.1078 -1.6630 2.2996
H 3.1732 -1.3615 1.2011
H 3.5715 0.7980 -0.0324
H 2.2891 1.2520 -1.9422
H 0.4196 -1.0701 -1.0994
H 1.0701 0.2270 -3.8298
H -0.0720 -1.1615 -3.5368
H -1.4418 0.2964 -2.0059
H -0.2922 1.6787 -2.3108

Rotational constants (GHz): 1.414, 0.656, 0.479

C=C/C=C/C=C\C=C\C1CC1, C11H14

25
C=C/C=C/C=C\C=C\C1CC1
C 3.6607 -1.0127 -3.8747
C 2.6328 -0.8372 -3.0326
C 2.7090 -0.0400 -1.8274
C 1.6732 0.1390 -0.9820
C 1.7645 0.9392 0.2166
C 0.7643 1.1814 1.0934
C -0.5971 0.6964 0.9962
C -1.5388 0.9985 1.9042
C -2.9382 0.5245 1.8881
C -3.3634 -0.6609 1.0749
C -3.2928 -0.7766 2.5718
H 3.5638 -1.6147 -4.7653
H 4.6212 -0.5530 -3.6833
H 1.6801 -1.3088 -3.2470
H 3.6601 0.4354 -1.6079
H 0.7303 -0.3414 -1.2163
H 2.7328 1.3833 0.4165
H 0.9846 1.8034 1.9534
H -0.8644 0.0759 0.1501
H -1.2640 1.6390 2.7376
H -3.6785 1.3059 2.0028
H -4.3386 -0.6269 0.6149
H -2.6110 -1.1819 0.5035
H -2.4740 -1.3461 2.9848
H -4.2165 -0.8216 3.1277

Rotational constants (GHz): 2.552, 0.339, 0.306